Calculated reaction enthalpies from bond strengths (isolated molecules, 298.15 K, bond dissociation enthalpies in kcal/mol, machine-learned potential, ±0.5 kcal/mol)

C=Cc1nc(C=O)cs1 + CCl -> C=Cc1nc(C)cs1 + O=CCl; broken C-C in C=Cc1nc(C=O)cs1 100.6, C-Cl in CCl 83.6; formed C-C in C=Cc1nc(C)cs1 107.0, C-Cl in O=CCl 82.9; ΔH 184.2 - 189.9 = -5.7 kcal/mol

C=Cc1nc(CC)cs1 + BrBr -> C=Cc1nc(Br)cs1 + CCBr; broken C-C in C=Cc1nc(CC)cs1 106.0, Br-Br in BrBr 46.0; formed C-Br in C=Cc1nc(Br)cs1 82.1, C-Br in CCBr 70.9; ΔH 152.0 - 153.0 = -1.0 kcal/mol

C=Cc1nc(CO)cs1 + S -> C=CS + OCc1cscn1; broken C-C in C=Cc1nc(CO)cs1 117.3, S-H in S 90.9; formed C-S in C=CS 86.2, C-H in OCc1cscn1 111.9; ΔH 208.2 - 198.1 = 10.1 kcal/mol

C=Cc1nc(Cl)cs1 + OO -> O + C=Cc1nc(Cl)c(O)s1; broken H-C in C=Cc1nc(Cl)cs1 119.9, O-O in OO 50.1; formed H-O in O 118.6, C-O in C=Cc1nc(Cl)c(O)s1 113.9; ΔH 170.0 - 232.5 = -62.5 kcal/mol

C=Cc1nc(O)cs1 + BrBr -> C=CBr + Oc1csc(Br)n1; broken C-C in C=Cc1nc(O)cs1 118.2, Br-Br in BrBr 46.0; formed C-Br in C=CBr 79.8, C-Br in Oc1csc(Br)n1 79.2; ΔH 164.2 - 159.0 = 5.2 kcal/mol